Molecules in contact (calculated, isolated molecules, best geometry found, against the relaxed molecules far apart, ±0.1 kcal/mol)

pair: energy gained on contact (kcal/mol)
- [SiH3]c1ccn[nH]1 with Cl (hydrogen chloride): 8.1
- CC1=CC1 with CN(C)C (trimethylamine): 3.4